Enthalpies of isomers (calculated, gas phase, 298.15 K)

C9H15N3O3 (±0.2 kcal/mol):

isomer: ΔH relative to the lowest isomer listed (kcal/mol)
- OCC[C@H]1CCC[C@@H](Oc2nnno2)C1: 0.0
- OCC[C@H]1CCC[C@H](Oc2nnno2)C1: 0.5

C11H15NO2 (±0.2 kcal/mol):

- CC(C)(C)/C=N\C(=O)Cc1ccco1: 3.3
- CC(C)(C)/C=N/C(=O)Cc1ccco1: 0.0

C9H14F2O3S (±0.2 kcal/mol):

- CS(=O)(=O)[C@]12C[C@@H](C(F)F)CCO[C@H]1C2: 0.0
- CS(=O)(=O)[C@]12C[C@H](C(F)F)CCO[C@@H]1C2: 21.2
- CS(=O)(=O)[C@]12C[C@@H](C(F)F)CCO[C@@H]1C2: 20.1
- CS(=O)(=O)[C@]12C[C@H](C(F)F)CCO[C@H]1C2: 3.3

C8H16F2O2Si (±0.6 kcal/mol):

- C[Si](C)(C)CC(=O)C[C@H](O)C(F)F: 6.2
- CC(=O)O[C@H](C[Si](C)(C)C)C(F)F: 0.0

C12H14ClF (±0.2 kcal/mol):

- Fc1ccc([C@@H]2CC[C@@H](Cl)CC2)cc1: 0.0
- Fc1ccc([C@@H]2CC[C@H](Cl)CC2)cc1: 0.0

C8H8O5 (±0.2 kcal/mol):

- C=C/C=C(/C(=O)O)C(=O)CC(=O)O: 0.0
- C=C/C=C(\C(=O)O)C(=O)CC(=O)O: 0.5

C8H16 (±0.18 kcal/mol):

- CC[C@H]1CC[C@H](C)C1: 0.2
- CC[C@H]1CC[C@@H](C)C1: 0.0

C5H9FOS (±0.4 kcal/mol):

- OC[C@H]1CS[C@H](F)C1: 1.1
- OCCC(=S)CCF: 16.7
- COCCC(=S)CF: 29.2
- CCCSC(=O)CF: 0.0